Conformers (computed, gas phase, atoms numbered as in the SMILES, hydrogens last, from a machine-learned potential, ±0.4 kJ/mol)

**C#C[C@@H]1[C@H](CC=C)NCC[C@H]1[N+](=O)[O-]**

| conformer | shape | energy above the lowest (kJ/mol) |
| --- | --- | --- |
| 1 | C3-C4-C5-C6 60°; C4-C5-C6-C7 -118°; C10-C11-N12-O13 164°; C2 on C3 axial; C5 on C4 equatorial; N12 on C11 axial | 0.00 |
| 2 | C3-C4-C5-C6 174°; C4-C5-C6-C7 113°; C10-C11-N12-O13 -24°; C2 on C3 axial; C5 on C4 equatorial; N12 on C11 axial | 1.17 |
| 3 | C3-C4-C5-C6 170°; C4-C5-C6-C7 -122°; C10-C11-N12-O13 -17°; C2 on C3 axial; C5 on C4 equatorial; N12 on C11 axial | 3.15 |
| 4 | C3-C4-C5-C6 55°; C4-C5-C6-C7 108°; C10-C11-N12-O13 169°; C2 on C3 axial; C5 on C4 equatorial; N12 on C11 axial | 3.39 |
| 5 | C3-C4-C5-C6 62°; C4-C5-C6-C7 -117°; C10-C11-N12-O13 -24°; C2 on C3 axial; C5 on C4 equatorial; N12 on C11 axial | 3.55 |

**C#C[C@@H]1[C@@H](CN)SCN1C[C@H](c1cn[nH]n1)S(N)(=O)=O**

| conformer | shape | energy above the lowest (kJ/mol) |
| --- | --- | --- |
| 1 | C3-C4-C5-N6 172°; C4-C5-N6-H26 60°; C8-N9-C10-C11 75°; N9-C10-C11-C12 175°; C10-C11-C12-C13 170° | 0.00 |
| 2 | C3-C4-C5-N6 60°; C4-C5-N6-H26 68°; C8-N9-C10-C11 -94°; N9-C10-C11-C12 49°; C10-C11-C12-C13 94°; hydrogen bond N18-H···N16 2.27 Å | 1.77 |
| 3 | C3-C4-C5-N6 -71°; C4-C5-N6-H26 -53°; C8-N9-C10-C11 82°; N9-C10-C11-C12 178°; C10-C11-C12-C13 173°; hydrogen bond N18-H···N9 2.17 Å | 2.92 |
| 4 | C3-C4-C5-N6 60°; C4-C5-N6-H26 68°; C8-N9-C10-C11 132°; N9-C10-C11-C12 -67°; C10-C11-C12-C13 162° | 3.06 |
| 5 | C3-C4-C5-N6 -61°; C4-C5-N6-H26 174°; C8-N9-C10-C11 -170°; N9-C10-C11-C12 178°; C10-C11-C12-C13 172° | 6.41 |

**C#C[C@@H]1[C@H](CN)SCN1C[C@@H](c1cn[nH]n1)S(N)(=O)=O**

| conformer | shape | energy above the lowest (kJ/mol) |
| --- | --- | --- |
| 1 | C3-C4-C5-N6 60°; C4-C5-N6-H26 160°; C8-N9-C10-C11 168°; N9-C10-C11-C12 -179°; C10-C11-C12-C13 -168° | 0.00 |
| 2 | C3-C4-C5-N6 178°; C4-C5-N6-H26 170°; C8-N9-C10-C11 167°; N9-C10-C11-C12 -178°; C10-C11-C12-C13 64° | 5.28 |
| 3 | C3-C4-C5-N6 -179°; C4-C5-N6-H26 -53°; C8-N9-C10-C11 66°; N9-C10-C11-C12 51°; C10-C11-C12-C13 64° | 6.59 |
| 4 | C3-C4-C5-N6 62°; C4-C5-N6-H26 164°; C8-N9-C10-C11 123°; N9-C10-C11-C12 -55°; C10-C11-C12-C13 61° | 7.11 |
| 5 | C3-C4-C5-N6 64°; C4-C5-N6-H26 -166°; C8-N9-C10-C11 172°; N9-C10-C11-C12 88°; C10-C11-C12-C13 61° | 10.04 |

**C#C[C@@H]1[C@@H](CO)[C@@H]([N+](=O)[O-])CN(P(C)C)[C@]1(C)[N+](=O)[O-]**

| conformer | shape | energy above the lowest (kJ/mol) |
| --- | --- | --- |
| 1 | C3-C4-C5-O6 172°; C4-C5-O6-H26 -179°; C4-C7-N8-O9 20°; C11-N12-P13-C14 60°; N12-C16-N18-O19 -113°; C2 on C3 equatorial; C5 on C4 equatorial; N8 on C7 axial; P13 on N12 equatorial; C17 on C16 equatorial; N18 on C16 axial | 0.00 |
| 2 | C3-C4-C5-O6 56°; C4-C5-O6-H26 81°; C4-C7-N8-O9 90°; C11-N12-P13-C14 56°; N12-C16-N18-O19 141°; hydrogen bond O6-H···O9 2.06 Å | 13.50 |
| 3 | C3-C4-C5-O6 55°; C4-C5-O6-H26 172°; C4-C7-N8-O9 67°; C11-N12-P13-C14 -43°; N12-C16-N18-O19 114°; C2 on C3 equatorial; C5 on C4 equatorial; N8 on C7 axial; P13 on N12 equatorial; C17 on C16 equatorial; N18 on C16 axial | 14.31 |

**C#C[C@@H]1[C@H](CO)[C@@H]([N+](=O)[O-])CN(P(C)C)[C@@]1(C)[N+](=O)[O-]**

| conformer | shape | energy above the lowest (kJ/mol) |
| --- | --- | --- |
| 1 | C3-C4-C5-O6 58°; C4-C5-O6-H26 71°; C4-C7-N8-O9 46°; C11-N12-P13-C14 -64°; N12-C16-N18-O19 155°; C2 on C3 axial; C5 on C4 equatorial; N8 on C7 equatorial; P13 on N12 equatorial; C17 on C16 equatorial; N18 on C16 axial | 0.00 |
| 2 | C3-C4-C5-O6 58°; C4-C5-O6-H26 179°; C4-C7-N8-O9 -127°; C11-N12-P13-C14 -64°; N12-C16-N18-O19 -27°; C2 on C3 axial; C5 on C4 equatorial; N8 on C7 equatorial; P13 on N12 equatorial; C17 on C16 equatorial; N18 on C16 axial | 1.16 |
| 3 | C3-C4-C5-O6 -176°; C4-C5-O6-H26 -58°; C4-C7-N8-O9 44°; C11-N12-P13-C14 -64°; N12-C16-N18-O19 -29°; C2 on C3 axial; C5 on C4 equatorial; N8 on C7 equatorial; P13 on N12 equatorial; C17 on C16 equatorial; N18 on C16 axial | 2.32 |
| 4 | C3-C4-C5-O6 -91°; C4-C5-O6-H26 -173°; C4-C7-N8-O9 24°; C11-N12-P13-C14 39°; N12-C16-N18-O19 -26°; C2 on C3 axial; C5 on C4 equatorial; N8 on C7 equatorial; P13 on N12 equatorial; C17 on C16 equatorial; N18 on C16 axial | 7.86 |

**C#C[C@@H]1[C@H](CO)[C@@H]([N+](=O)[O-])CN(P(C)C)[C@]1(C)[N+](=O)[O-]**

| conformer | shape | energy above the lowest (kJ/mol) |
| --- | --- | --- |
| 1 | C3-C4-C5-O6 169°; C4-C5-O6-H26 -179°; C4-C7-N8-O9 4°; C11-N12-P13-C14 -39°; N12-C16-N18-O19 -150°; C2 on C3 equatorial; C5 on C4 axial; N8 on C7 axial; P13 on N12 equatorial; C17 on C16 equatorial; N18 on C16 axial | 0.00 |
| 2 | C3-C4-C5-O6 -175°; C4-C5-O6-H26 -64°; C4-C7-N8-O9 -167°; C11-N12-P13-C14 58°; N12-C16-N18-O19 -17° | 17.20 |
| 3 | C3-C4-C5-O6 160°; C4-C5-O6-H26 92°; C4-C7-N8-O9 -90°; C11-N12-P13-C14 25°; N12-C16-N18-O19 168°; C2 on C3 axial; C5 on C4 equatorial; N8 on C7 equatorial; P13 on N12 equatorial; C17 on C16 axial; N18 on C16 equatorial; hydrogen bond O6-H···O9 2.19 Å | 24.19 |
| 4 | C3-C4-C5-O6 -175°; C4-C5-O6-H26 -57°; C4-C7-N8-O9 46°; C11-N12-P13-C14 24°; N12-C16-N18-O19 -14°; C2 on C3 axial; C5 on C4 equatorial; N8 on C7 equatorial; P13 on N12 equatorial; C17 on C16 axial; N18 on C16 equatorial | 26.48 |
| 5 | C3-C4-C5-O6 -75°; C4-C5-O6-H26 -78°; C4-C7-N8-O9 -96°; C11-N12-P13-C14 -78°; N12-C16-N18-O19 -14°; C2 on C3 axial; C5 on C4 equatorial; N8 on C7 equatorial; P13 on N12 equatorial; C17 on C16 axial; N18 on C16 equatorial; hydrogen bond O6-H···O9 2.16 Å | 31.12 |